**Geometry (computed, gas phase, Å, at the energy minimum)**

39
C19H16N2O2
H -6.004 -2.087 0.799
C 1.951 2.549 -0.907
C 2.250 5.054 -0.401
H 3.214 4.896 0.079
H -2.549 0.992 -0.230
H -4.842 -4.131 1.598
H 4.677 1.487 -2.665
H -0.446 -3.793 2.565
C 1.816 0.171 -1.394
O 1.726 -3.201 0.287
H 2.436 5.356 -1.432
C 0.010 -3.290 1.722
C -2.119 -2.160 1.050
C 3.182 2.573 -1.582
C -0.660 0.116 0.225
C 3.027 0.238 -2.053
H 3.712 3.509 -1.668
C -4.926 -2.100 0.864
C -4.265 -3.260 1.321
H 1.284 -0.768 -1.356
H 1.077 -0.997 0.854
C -2.785 -0.999 0.575
C 1.405 3.803 -0.356
H 1.708 5.842 0.111
N 1.127 -3.822 1.391
C -0.692 -2.139 1.131
C 1.256 1.314 -0.792
N 0.055 1.263 -0.136
O 0.282 3.870 0.135
H -4.698 -0.107 0.135
C -4.200 -0.997 0.497
H -0.331 2.171 0.094
H -2.406 -4.194 1.739
H 3.423 -0.659 -2.510
H 2.500 -3.751 0.152
C 3.730 1.440 -2.149
C 0.005 -1.021 0.741
C -2.033 0.122 0.157
C -2.896 -3.290 1.408
SMILES: CC(=O)c1ccccc1Nc1cc(/C=N\O)c2ccccc2c1

34
C15H16N2O
H 1.371 -5.421 -0.975
H -3.297 4.521 -0.541
H -3.126 2.473 -1.624
H -3.294 4.311 1.204
C 3.320 -0.747 0.160
C -1.805 0.882 -1.069
H -0.961 -1.611 -0.575
H -2.059 6.248 0.687
C 0.660 -5.141 -0.199
C 2.633 -3.029 0.041
N -1.628 5.344 0.544
C 1.293 -2.648 -0.139
C -2.651 4.323 0.322
H 0.231 0.902 1.635
C -0.846 0.432 -0.165
C 0.268 -3.688 -0.336
C 0.968 -1.263 -0.146
C -1.058 2.510 1.046
H -2.084 0.250 -1.901
N -0.327 -0.863 -0.323
H -1.038 5.423 -0.275
O -0.898 -3.419 -0.613
C -2.386 2.135 -0.908
H 4.667 -2.426 0.331
C -0.484 1.256 0.905
C 2.015 -0.331 -0.007
C -2.019 2.968 0.144
H 4.098 -0.001 0.253
H 1.125 -5.334 0.766
C 3.645 -2.104 0.197
H 1.791 0.723 -0.057
H -0.238 -5.741 -0.303
H 2.879 -4.080 0.049
H -0.766 3.147 1.869
SMILES: CC(=O)c1ccccc1Nc1ccc(CN)cc1

50
C20H26O3S
H -2.068 -4.545 0.989
C -2.576 -2.726 0.011
S 2.284 3.413 -0.092
H 4.081 0.557 -2.833
H -5.976 -4.354 -0.781
C 0.500 0.340 0.061
C 3.778 1.101 -1.938
H -4.419 0.567 0.093
H 2.511 -0.076 2.664
C -2.832 -4.019 0.435
H 3.908 4.550 -1.336
H 0.128 -0.108 -0.862
H 4.922 2.763 -2.684
H 4.646 3.319 -0.322
C -3.530 -1.993 -0.698
C -4.053 -4.614 0.141
C 0.342 -0.038 2.616
C -4.760 -2.597 -0.957
C 1.887 1.932 2.119
C 3.942 2.591 -2.231
H -3.956 1.373 -1.430
H 2.521 2.609 2.692
C 1.694 0.618 2.880
H 3.590 1.695 0.845
O -1.323 -2.217 0.313
C 3.831 3.509 -1.024
H 2.535 -0.270 0.306
H 0.917 2.430 2.037
H -0.445 0.701 2.783
H -5.243 0.143 -1.402
C 2.344 0.689 -1.582
C 0.167 -0.619 1.217
C 2.003 0.603 -0.092
C -1.262 -1.063 1.038
H 3.194 2.884 -2.972
H 0.798 -1.502 1.100
C -5.021 -3.901 -0.555
H 2.135 -0.295 -2.007
H 1.646 1.381 -2.058
H -5.515 -2.045 -1.497
H 4.473 0.794 -1.150
H 0.177 -0.836 3.343
C -4.284 0.441 -0.981
O -2.237 -0.486 1.438
H -0.047 1.279 0.182
H 1.752 0.831 3.949
O -2.184 -0.372 -1.757
H -4.248 -5.626 0.465
C -3.237 -0.614 -1.204
C 2.509 1.803 0.726
SMILES: CC(=O)c1ccccc1OC(=O)[C@@H]1CCC[C@@H]2SCCCC[C@@H]2C1

50
C20H26O3S
H -2.349 -0.080 2.299
S -4.097 1.391 0.660
H -3.484 -0.929 0.674
C 2.573 -1.748 -0.624
H -0.333 0.639 3.646
C -1.935 0.930 2.273
O 2.464 0.390 1.350
C -2.018 1.087 -1.613
H 2.746 -2.219 2.145
O 0.385 -1.779 0.257
H -5.205 -0.663 0.448
O 1.795 0.557 -0.793
H -4.755 0.176 -1.874
C -0.438 0.837 2.578
C 2.647 -0.468 -1.175
H -2.256 2.674 1.073
C 4.371 -2.428 -2.104
H -0.015 -0.033 2.076
C -2.314 1.589 0.942
H 5.037 -3.198 -2.465
C 3.462 -2.715 -1.093
H -0.182 2.987 2.424
H 1.271 2.107 2.860
H -2.440 1.486 3.065
C 1.781 0.925 0.519
C -4.063 -0.506 -1.375
H 1.175 -3.058 2.269
H -0.924 0.243 -0.009
C 2.021 -2.843 1.624
C -4.217 -0.333 0.127
H -2.675 -0.424 -2.982
H 2.521 -3.771 1.347
C 0.863 2.108 0.768
H 3.426 -3.712 -0.677
H 3.590 0.843 -2.560
C -0.235 2.258 -0.286
C 3.562 -0.164 -2.169
H 5.126 -0.914 -3.426
H 0.235 2.224 -1.267
H -4.371 -1.522 -1.639
H -2.739 1.891 -1.780
H -1.987 -1.053 -1.502
C 1.547 -2.100 0.408
C 0.388 2.076 2.224
H 1.530 2.972 0.658
H -1.220 1.221 -2.347
H -0.665 3.258 -0.183
C -2.652 -0.279 -1.899
C 4.419 -1.149 -2.644
C -1.368 1.218 -0.228
SMILES: CC(=O)c1ccccc1OC(=O)[C@@H]1CCC[C@@H]2SCCCC[C@H]2C1

51
C19H27NO3S
O 1.520 0.170 3.719
C 0.327 -4.208 1.273
H -2.868 -1.043 -3.242
C 1.742 2.208 -0.587
O 3.300 -0.085 1.993
H -2.599 1.419 -1.697
C -2.216 -0.571 -2.508
C -0.746 -0.976 -2.706
H -0.537 -1.120 -3.768
H -1.964 -0.904 4.990
C -2.222 0.970 -2.617
H 0.506 3.126 -2.954
H -1.426 -3.670 2.389
H 1.947 2.090 -1.653
H 2.132 0.168 -0.213
H -2.859 1.330 -3.424
C -0.473 2.852 -2.551
H -0.023 -0.779 -0.295
H -0.571 1.260 -3.932
H 3.068 -2.240 0.911
H -0.484 -1.898 -2.186
H -0.839 0.754 -0.273
H -1.477 -2.594 4.657
H -0.057 -5.182 1.003
C 1.303 0.858 -0.036
C 2.079 -2.561 1.204
H 2.697 2.445 -0.114
C 0.791 3.378 -0.368
C 0.042 0.236 -2.194
S 1.927 -0.098 2.376
H 1.072 0.207 -2.559
C 0.047 0.249 -0.659
H 0.171 1.026 1.739
C -0.892 -1.170 3.169
H 2.196 -4.480 0.253
H -1.260 2.682 -0.537
C -0.757 1.378 -2.859
H 1.309 4.277 -0.710
H -1.198 3.420 -3.138
N 1.135 0.949 1.429
C -0.560 3.309 -1.089
C 0.022 -2.090 2.398
C -1.188 -1.546 4.587
C 1.589 -3.814 0.849
O -1.366 -0.190 2.632
H -0.266 -1.420 5.157
C 1.295 -1.703 1.966
C -0.445 -3.356 2.056
H -2.562 -0.885 -1.524
H -0.991 4.311 -1.060
H 0.628 3.513 0.704
SMILES: CC(=O)c1ccccc1S(=O)(=O)N[C@@H]1CCCC[C@@H]2CCC[C@@H]2C1

51
C19H27NO3S
H 4.477 0.650 -0.673
C 1.937 1.521 -1.317
H -2.829 2.376 4.771
C 0.634 -0.002 0.230
H 2.095 -4.084 0.038
C 1.249 -3.457 -0.258
C -2.797 2.999 0.714
H 3.743 2.250 -2.342
H 1.596 -3.720 -2.340
C -2.626 1.775 1.356
C -3.040 0.648 -0.750
O -1.139 1.404 3.155
C 1.502 0.081 -1.020
H 4.630 -0.289 -2.151
O -2.952 -1.963 0.433
H -3.157 -0.280 -1.291
H 0.525 -3.045 1.703
H 1.239 0.283 1.099
H 0.637 -2.319 -1.978
C -3.185 1.878 -1.383
H -0.643 -1.663 -0.311
C -3.061 3.052 -0.652
H -4.075 1.533 3.813
C 3.916 0.224 -1.506
H -0.152 0.753 0.146
N -0.971 -1.176 1.664
H 2.832 1.013 -3.207
C -2.753 0.600 0.608
H 1.136 2.111 -1.762
H 2.236 2.014 -0.386
C -3.270 2.270 3.785
H -0.661 -0.532 2.385
H 2.833 -1.733 -2.867
H 0.389 -4.126 -0.343
C 0.958 -2.474 0.882
C 1.514 -2.880 -1.646
H -3.404 1.916 -2.440
O -3.182 -0.876 2.666
S -2.552 -0.981 1.388
C -0.031 -1.348 0.537
H -2.707 3.916 1.281
C -2.244 1.775 2.814
H 3.650 -2.618 -1.597
H 1.880 -2.038 1.267
H -3.700 3.213 3.450
C 2.761 -2.017 -1.811
H 3.052 -0.993 0.054
H 0.912 -0.258 -1.878
C 2.822 -0.734 -0.979
H -3.176 4.010 -1.137
C 3.153 1.343 -2.216
SMILES: CC(=O)c1ccccc1S(=O)(=O)N[C@@H]1CCCC[C@H]2CCC[C@@H]2C1